Fish of single atoms of Br and K, K8Br6, computed

Start (Å):
K 6.17 1.53 -0.03
K 3.33 2.85 -0.06
K 0.50 4.23 0.02
K -1.95 2.78 0.05
K -4.31 0.61 0.01
Br -6.67 -1.43 0.12
Br -8.96 -3.21 0.05
Br -8.98 -0.04 0.04
Br -8.97 3.20 0.04
K -6.73 1.36 0.00
K -2.04 -2.78 -0.06
Br 0.52 -4.28 -0.06
K 3.20 -2.73 0.02
Br 6.12 -1.47 -0.01

Relaxed: K8Br6
Energy released: 194 kcal/mol, ±2%

Heated to 2200 K, 1.5 ps at each temperature: K5Br2 and K3Br4

Snake of single atoms of Al and O, Al6O6

Start (Å):
O -0.05 -0.00 0.06
Al 0.98 1.48 -0.03
O 2.29 2.39 0.06
Al 3.75 1.34 -0.06
O 4.58 -0.30 0.05
Al 5.68 -1.75 -0.03
O 7.26 -2.33 -0.03
Al 8.35 -1.02 0.03
O 9.46 0.42 -0.02
Al 10.44 1.93 0.04
O 12.11 2.15 -0.06
Al 13.11 0.74 -0.05

Relaxed: Al6O6
Energy released: 81 kcal/mol, ±2%

Relaxed positions (Å):
O -1.66 0.51 0.86
Al -0.07 0.70 0.97
O 1.56 0.92 1.10
Al 3.22 1.21 1.32
O 4.38 0.38 0.45
Al 5.62 -0.43 -0.37
O 7.24 -0.34 0.04
Al 8.89 -0.31 0.38
O 10.05 0.29 -0.67
Al 11.26 0.88 -1.69
O 12.91 0.69 -1.36
Al 14.57 0.55 -1.07

Stick-man of single atoms of C and O, C9O10

Start (Å):
O (1.52, -0.00, 0.06); C (0.82, 1.40, 0.04); O (-0.76, 1.28, 0.00); C (-1.56, -0.12, 0.02); O (-0.73, -1.30, 0.00); C (0.91, -1.43, -0.04); O (-0.02, -3.01, 0.03); C (-0.03, -4.63, -0.01); O (-0.03, -6.19, -0.05); C (-3.68, -2.41, 0.04); O (-2.22, -2.68, 0.01); C (2.58, -0.98, 0.02); O (3.61, -0.13, 0.14); C (-2.66, -10.45, -0.02); O (-1.90, -9.28, 0.00); C (-1.06, -8.06, -0.05); O (1.16, -8.13, -0.03); C (1.85, -9.24, -0.03); O (2.63, -10.41, -0.02)

Relaxed: 2 CO2 (carbon dioxide), C2O and 5 CO (carbon monoxide)
Energy released: 34.3 eV, ±2%

Heated to 2200 K, 1.5 ps at each temperature: 2 CO2 (carbon dioxide), 6 CO (carbon monoxide) and C

Wheel of single atoms of Si, Si27

Start (Å):
Si 5.82 -0.04 0.05
Si 5.19 1.80 0.01
Si 4.25 3.61 -0.02
Si 2.85 5.02 0.09
Si 1.05 5.54 0.07
Si -0.97 5.54 -0.11
Si -2.93 5.03 0.02
Si -4.25 3.66 0.05
Si -5.19 1.88 -0.02
Si -5.75 0.05 0.02
Si -5.25 -1.77 -0.06
Si -4.21 -3.48 0.02
Si -2.85 -4.98 -0.04
Si -0.88 -5.48 -0.05
Si 0.94 -5.46 0.05
Si 2.98 -4.95 0.00
Si 4.24 -3.57 0.09
Si 5.16 -2.00 0.01
Si -3.78 -0.03 0.04
Si -1.88 0.04 -0.02
Si 0.13 -0.07 0.03
Si 1.99 0.01 -0.05
Si 3.75 -0.02 -0.08
Si 0.01 -3.91 0.01
Si 0.03 -1.89 -0.02
Si 0.14 1.92 -0.00
Si -0.11 3.77 -0.04

Relaxed: Si27
Energy released: 1181 kcal/mol, ±2%